# Proton affinity by substituent, computed (isolated molecules, 298.15 K, from a machine-learned potential, ±3 kJ/mol)

| substituent | molecule | product | proton affinity (kJ/mol) |
| --- | --- | --- | --- |
| cyano | N#CN1CCN(C(=O)O)CC1 | N#C[NH+]1CCN(C(=O)O)CC1 | 788.7 |
| nitro | O=C(O)N1CCN([N+](=O)[O-])CC1 | O=C(O)N1CC[NH+]([N+](=O)[O-])CC1 | 807.8 |
| trifluoromethyl | O=C(O)N1CCN(C(F)(F)F)CC1 | O=C(O)N1CC[NH+](C(F)(F)F)CC1 | 838.7 |
| fluoro | O=C(O)N1CCN(F)CC1 | O=C(O)N1CC[NH+](F)CC1 | 851.4 |
| ethynyl | C#CN1CCN(C(=O)O)CC1 | C#C[NH+]1CCN(C(=O)O)CC1 | 861.0 |
| chloro | O=C(O)N1CCN(Cl)CC1 | O=C(O)N1CC[NH+](Cl)CC1 | 864.9 |
| bromo | O=C(O)N1CCN(Br)CC1 | O=C(O)N1CC[NH+](Br)CC1 | 878.1 |
| mercapto | O=C(O)N1CCN(S)CC1 | O=C(O)N1CC[NH+](S)CC1 | 878.7 |
| hydroxy | O=C(O)N1CCN(O)CC1 | O=C(O)N1CC[NH+](O)CC1 | 884.7 |
| methoxy | CON1CCN(C(=O)O)CC1 | CO[NH+]1CCN(C(=O)O)CC1 | 900.9 |
| methylthio | CSN1CCN(C(=O)O)CC1 | CS[NH+]1CCN(C(=O)O)CC1 | 902.6 |
| vinyl | C=CN1CCN(C(=O)O)CC1 | C=C[NH+]1CCN(C(=O)O)CC1 | 903.1 |
| acetoxy | CC(=O)ON1CCN(C(=O)O)CC1 | CC(=O)O[NH+]1CCN(C(=O)O)CC1 | 914.0 |
| amino | NN1CCN(C(=O)O)CC1 | N[NH+]1CCN(C(=O)O)CC1 | 914.7 |
| H | O=C(O)N1CCNCC1 | O=C(O)N1CC[NH2+]CC1 | 918.4 |
| acetamido | CC(=O)NN1CCN(C(=O)O)CC1 | CC(=O)N[NH+]1CCN(C(=O)O)CC1 | 922.1 |
| hydroxymethyl | O=C(O)N1CCN(CO)CC1 | O=C(O)N1CC[NH+](CO)CC1 | 925.6 |
| dimethylamino | CN(C)N1CCN(C(=O)O)CC1 | CN(C)[NH+]1CCN(C(=O)O)CC1 | 934.2 |
| methyl | CN1CCN(C(=O)O)CC1 | C[NH+]1CCN(C(=O)O)CC1 | 936.9 |
| ethyl | CCN1CCN(C(=O)O)CC1 | CC[NH+]1CCN(C(=O)O)CC1 | 947.3 |
| phenyl | O=C(O)N1CCN(c2ccccc2)CC1 | O=C(O)N1CC[NH+](c2ccccc2)CC1 | 950.1 |
| aminomethyl | NCN1CCN(C(=O)O)CC1 | NC[NH+]1CCN(C(=O)O)CC1 | 954.2 |
| benzyl | O=C(O)N1CCN(Cc2ccccc2)CC1 | O=C(O)N1CC[NH+](Cc2ccccc2)CC1 | 954.4 |
| isopropyl | CC(C)N1CCN(C(=O)O)CC1 | CC(C)[NH+]1CCN(C(=O)O)CC1 | 956.7 |
| cyclopropyl | O=C(O)N1CCN(C2CC2)CC1 | O=C(O)N1CC[NH+](C2CC2)CC1 | 964.3 |
| tert-butyl | CC(C)(C)N1CCN(C(=O)O)CC1 | CC(C)(C)[NH+]1CCN(C(=O)O)CC1 | 964.5 |